**Vibrations, calculated (isolated molecules, harmonic)**

CC(C)c1nnc([N+](=O)[O-])cc1CCc1ccccc1Br, C15H16BrN3O2:

Frequencies (harmonic, cm-1): 9, 20, 27, 40, 48, 70, 85, 93, 144, 165, 192, 223, 230, 239, 257, 267, 291, 307, 334, 381, 396, 401, 415, 457, 466, 500, 527, 548, 566, 580, 613, 658, 667, 730, 737, 761, 767, 789, 809, 824, 878, 900, 915, 930, 937, 961, 970, 981, 990, 1002, 1021, 1049, 1067, 1077, 1120, 1126, 1139, 1152, 1165, 1178, 1195, 1215, 1228, 1230, 1274, 1304, 1318, 1339, 1350, 1361, 1374, 1383, 1401, 1403, 1422, 1449, 1474, 1490, 1494, 1497, 1502, 1507, 1512, 1520, 1585, 1613, 1615, 1639, 1641, 3032, 3045, 3052, 3058, 3059, 3106, 3109, 3118, 3119, 3121, 3143, 3166, 3195, 3206, 3217, 3223
Zero-point energy: 182.3 kcal/mol
Entropy at 298.15 K (vibrations below 60 cm^-1 counted as 60): 608.4 J/(mol K)
Rotational constants (GHz): 0.300, 0.247, 0.191

CC(C)(C)NC(=S)Nc1ccc(Cl)cc1, C11H15ClN2S:

Frequencies (harmonic, cm-1): 21, 31, 49, 73, 115, 133, 193, 211, 227, 248, 259, 290, 299, 318, 353, 378, 394, 417, 428, 451, 462, 467, 500, 517, 609, 637, 648, 692, 724, 744, 829, 840, 850, 870, 943, 945, 964, 968, 983, 1033, 1033, 1059, 1070, 1121, 1122, 1189, 1194, 1253, 1263, 1271, 1296, 1307, 1326, 1385, 1401, 1402, 1427, 1445, 1477, 1494, 1496, 1498, 1513, 1520, 1531, 1540, 1576, 1621, 1645, 3028, 3037, 3041, 3101, 3111, 3114, 3130, 3149, 3152, 3193, 3196, 3214, 3215, 3582, 3622
Zero-point energy: 153.6 kcal/mol
Entropy at 298.15 K (vibrations below 60 cm^-1 counted as 60): 526.1 J/(mol K)
Rotational constants (GHz): 0.930, 0.218, 0.191

C=CC(=O)OCS, C4H6O2S:

Frequencies (harmonic, cm-1): 66, 104, 136, 225, 305, 350, 371, 503, 536, 666, 730, 801, 828, 879, 993, 1009, 1013, 1072, 1096, 1215, 1305, 1324, 1368, 1446, 1470, 1684, 1780, 2716, 3108, 3161, 3180, 3212, 3261
Zero-point energy: 59.9 kcal/mol
Entropy at 298.15 K (vibrations below 60 cm^-1 counted as 60): 365.9 J/(mol K)
Rotational constants (GHz): 6.015, 1.107, 1.040